Conformers, computed (isolated molecules, atoms numbered as in the SMILES, hydrogens last, ±0.4 kJ/mol)

**C#Cc1noc(N(C[P@](C)[C@@H](C)C(F)(F)F)CC(N)(F)F)n1**

conformer,shape,relative energy (kJ/mol)
1,O5-C6-N7-C8 4°; C6-N7-C8-P9 -104°; N7-C8-P9-C10 180°; C8-P9-C11-C12 141°; P9-C11-C13-F14 172°; hydrogen bond N19-H···N22 2.16 Å,0.00
2,O5-C6-N7-C8 -180°; C6-N7-C8-P9 -105°; N7-C8-P9-C10 -178°; C8-P9-C11-C12 68°; P9-C11-C13-F14 179°,1.77
3,O5-C6-N7-C8 -174°; C6-N7-C8-P9 63°; N7-C8-P9-C10 -125°; C8-P9-C11-C12 65°; P9-C11-C13-F14 -63°,6.36
4,O5-C6-N7-C8 -15°; C6-N7-C8-P9 -92°; N7-C8-P9-C10 -177°; C8-P9-C11-C12 66°; P9-C11-C13-F14 60°,10.51
5,O5-C6-N7-C8 168°; C6-N7-C8-P9 -79°; N7-C8-P9-C10 -109°; C8-P9-C11-C12 -71°; P9-C11-C13-F14 -177°,14.40

**C/C=C/c1cccc(S)c1**

conformer,shape,relative energy (kJ/mol)
1,C2-C3-C4-C5 171°; C7-C8-S9-H19 -2°,0.00
2,C2-C3-C4-C5 -9°; C7-C8-S9-H19 -1°,0.00
3,C2-C3-C4-C5 169°; C7-C8-S9-H19 179°,0.12

**C[Si](C)(C)CC(=N)OCc1ccncc1**

conformer,shape,relative energy (kJ/mol)
1,C1-Si2-C5-C6 77°; Si2-C5-C6-N7 100°; C5-C6-O8-C9 170°; C6-O8-C9-C10 -82°; O8-C9-C10-C11 104°,0.00
2,C1-Si2-C5-C6 -72°; Si2-C5-C6-N7 -97°; C5-C6-O8-C9 -171°; C6-O8-C9-C10 84°; O8-C9-C10-C11 -100°,0.31
3,C1-Si2-C5-C6 64°; Si2-C5-C6-N7 -91°; C5-C6-O8-C9 -178°; C6-O8-C9-C10 176°; O8-C9-C10-C11 -29°,2.78
4,C1-Si2-C5-C6 -55°; Si2-C5-C6-N7 -92°; C5-C6-O8-C9 -176°; C6-O8-C9-C10 177°; O8-C9-C10-C11 82°,5.33